Bond strengths, computed (isolated molecules, 298.15 K, ±0.4 kcal/mol)

N#CCC(N)CC=O:

bond: radicals formed; bond dissociation enthalpy (kcal/mol)
- C-C: [C]#N + [CH2]C(N)CC=O; 121.6
- C-C: [CH2]C#N + N[CH]CC=O; 76.6
- C-N: N#CC[CH]CC=O + [NH2]; 88.0
- C-C: N#CC[CH]N + [CH2]C=O; 77.0
- C-C: [CH2]C(N)CC#N + [CH]=O; 84.7
- C-H: N#C[CH]C(N)CC=O + [H]; 94.1
- C-H: N#CC[C](N)CC=O + [H]; 91.9
- N-H: N#CCC([NH])CC=O + [H]; 102.3
- C-H: N#CCC(N)[CH]C=O + [H]; 92.3
- C-H: N#CCC(N)C[C]=O + [H]; 90.2

N#CCC(N)CCF:

- C-C: [C]#N + [CH2]C(N)CCF; 122.4
- C-C: [CH2]C#N + N[CH]CCF; 76.8
- C-N: N#CC[CH]CCF + [NH2]; 88.3
- C-C: N#CC[CH]N + [CH2]CF; 84.5
- C-C: [CH2]C(N)CC#N + [CH2]F; 92.9
- C-F: [CH2]CC(N)CC#N + [F]; 113.0
- C-H: N#C[CH]C(N)CCF + [H]; 94.3
- C-H: N#CC[C](N)CCF + [H]; 91.5
- N-H: N#CCC([NH])CCF + [H]; 101.9
- C-H: N#CCC(N)[CH]CF + [H]; 101.3
- C-H: N#CCC(N)C[CH]F + [H]; 99.9

N#CCC(N)CO:

- C-C: [C]#N + [CH2]C(N)CO; 121.6
- C-C: [CH2]C#N + N[CH]CO; 78.5
- C-N: N#CC[CH]CO + [NH2]; 90.3
- C-C: N#CC[CH]N + [CH2]O; 82.3
- C-O: [CH2]C(N)CC#N + [OH]; 96.6
- C-H: N#C[CH]C(N)CO + [H]; 93.8
- C-H: N#CC[C](N)CO + [H]; 93.0
- N-H: N#CCC([NH])CO + [H]; 103.2
- C-H: N#CCC(N)[CH]O + [H]; 94.3
- O-H: N#CCC(N)C[O] + [H]; 106.8

N#CCCC(N)C#N:

- C-C: [C]#N + [CH2]CC(N)C#N; 120.5
- C-C: [CH2]C#N + [CH2]C(N)C#N; 84.6
- C-C: [CH2]CC#N + N#C[CH]N; 75.2
- C-N: N#C[CH]CCC#N + [NH2]; 79.1
- C-C: N#CCC[CH]N + [C]#N; 111.5
- C-H: N#C[CH]CC(N)C#N + [H]; 94.3
- C-H: N#CC[CH]C(N)C#N + [H]; 102.8
- C-H: N#CCC[C](N)C#N + [H]; 83.3
- N-H: N#CCCC([NH])C#N + [H]; 103.2

NC(=O)C(N)CBr:

- C-N: [NH2] + NC([C]=O)CBr; 100.9
- C-C: N[C]=O + N[CH]CBr; 76.3
- C-N: NC(=O)[CH]CBr + [NH2]; 82.9
- C-C: N[CH]C(N)=O + [CH2]Br; 74.1
- C-Br: [CH2]C(N)C(N)=O + [Br]; 72.3
- N-H: [NH]C(=O)C(N)CBr + [H]; 114.2
- C-H: N[C](CBr)C(N)=O + [H]; 80.6
- N-H: [NH]C(CBr)C(N)=O + [H]; 101.2
- C-H: NC(=O)C(N)[CH]Br + [H]; 99.6

NC(CBr)CCO:

- C-N: [NH2] + OCC[CH]CBr; 84.4
- C-C: N[CH]CCO + [CH2]Br; 84.7
- C-Br: [CH2]C(N)CCO + [Br]; 71.5
- C-C: N[CH]CBr + [CH2]CO; 79.2
- C-C: [CH2]C(N)CBr + [CH2]O; 88.9
- C-O: [CH2]CC(N)CBr + [OH]; 95.7
- N-H: [NH]C(CBr)CCO + [H]; 102.8
- C-H: N[C](CBr)CCO + [H]; 83.3
- C-H: NC([CH]Br)CCO + [H]; 98.6
- C-H: NC([CH]CO)CBr + [H]; 102.3
- C-H: NC(CBr)C[CH]O + [H]; 91.9
- O-H: NC(CBr)CC[O] + [H]; 105.8